Computed geometry (gas phase, Å, at the energy minimum)

**NC[C@@H]1SCN[C@@H]2CCCCN[C@@H]2[C@H]1C(N)=O, C11H22N4OS**

Rotational constants (GHz): 0.593, 0.379, 0.286

39
NC[C@@H]1SCN[C@@H]2CCCCN[C@@H]2[C@H]1C(N)=O
H -1.51 -1.34 -0.78
H 0.07 -0.96 3.41
H 0.98 0.61 -3.62
C 0.53 -0.10 0.89
H -0.26 0.38 -1.07
H -2.56 -0.13 0.97
H 0.03 1.34 2.23
O 0.59 2.87 0.83
H 0.65 2.15 -4.00
N 0.99 -2.35 -0.22
H 0.34 -1.51 -2.00
C 1.26 -1.86 -1.54
C -1.34 -1.75 0.22
C 0.03 2.21 -0.03
H -2.80 -1.06 3.28
C 0.48 0.79 -0.38
H -1.22 3.65 -0.67
H 1.47 2.92 -1.91
H 1.65 -2.67 -2.16
C 0.12 -1.57 0.65
H 0.21 -2.06 1.62
H -1.48 -2.83 0.13
N -1.01 2.67 -0.76
H -1.20 2.23 -1.64
H 1.87 -2.54 0.25
N -0.36 0.48 1.90
H -1.07 0.31 3.81
C -1.95 -1.30 2.65
H 2.53 1.37 -0.38
C -0.76 -0.37 3.01
N 0.70 1.50 -3.22
C -2.38 -1.18 1.19
H -1.69 -2.34 2.87
H 2.72 2.00 -2.73
C 1.82 0.96 -1.10
H -3.32 -1.72 1.05
H 1.58 -0.12 1.25
C 1.73 1.93 -2.28
S 2.57 -0.60 -1.70

**NC[C@@H]1SCN[C@@H]2CCCCN[C@H]2[C@@H]1C(N)=O, C11H22N4OS**

Rotational constants (GHz): 0.553, 0.368, 0.282

39
NC[C@@H]1SCN[C@@H]2CCCCN[C@H]2[C@@H]1C(N)=O
H 1.21 -2.86 -0.59
C -0.27 0.25 0.96
H -0.67 1.14 0.46
H 2.36 0.87 0.76
H -3.30 -1.01 2.17
H -2.06 -0.25 3.16
H 1.79 2.60 -2.88
H 0.58 2.14 -0.79
H -3.40 1.11 0.94
N -2.98 1.09 1.86
C 1.29 -0.83 -2.40
N 1.95 0.63 -0.13
C -1.46 -0.71 1.14
C 1.15 0.56 -3.03
H -1.70 -2.79 -0.71
H -0.68 -4.10 -0.10
H 3.02 1.42 -2.44
C 0.41 -1.07 -1.17
H -3.72 1.34 2.51
H -1.23 2.02 2.52
H 1.35 -1.09 0.75
H 1.45 0.50 -4.08
C 1.96 1.66 -2.36
N -0.29 1.80 2.84
C -2.50 -0.27 2.17
H -0.60 -0.75 -1.44
H -0.02 2.05 3.77
H -1.97 -0.78 0.18
O 1.29 0.18 2.81
N 0.33 -2.52 -0.97
C 0.32 0.71 2.30
S -0.97 -2.42 1.54
C -0.76 -3.02 -0.19
H 2.22 2.66 -0.48
C 0.89 -0.33 0.12
H 0.09 0.84 -3.04
H 0.97 -1.57 -3.13
H 2.33 -1.03 -2.16
C 1.63 1.84 -0.89

**COC[C@@H](C=O)/C=C/C(=O)O, C7H10O4**

Rotational constants (GHz): 1.611, 0.514, 0.426

21
COC[C@@H](C=O)/C=C/C(=O)O
C -0.05 0.80 3.17
C 2.13 -0.67 0.04
H 1.36 0.97 -1.05
H -0.26 0.33 -2.77
H 1.53 1.64 1.27
H 1.85 -1.69 0.37
O 3.29 -0.33 -0.01
C -1.89 -1.11 -2.45
H -0.16 1.77 0.75
H -0.34 0.04 3.88
O -2.23 -0.84 -3.73
C 0.99 0.27 -0.30
H -0.69 -1.16 -0.13
C -0.20 -0.47 -0.81
H 0.82 1.35 3.56
H -0.87 1.50 3.03
H -3.01 -1.38 -3.92
C 0.65 1.07 0.96
O -2.50 -1.89 -1.77
O 0.27 0.15 1.96
C -0.70 -0.34 -2.04

**C=C(C)[C@@H](C=O)CC(N)=O, C7H11NO2**

Rotational constants (GHz): 2.045, 0.885, 0.742

21
C=C(C)[C@@H](C=O)CC(N)=O
H -0.78 -1.96 -2.19
C 0.18 -0.18 -2.39
C 0.22 0.77 1.35
O -0.39 -2.28 0.02
H -1.40 -0.10 -0.91
C 1.21 1.38 2.00
O 1.03 0.46 -2.98
H 2.23 1.36 1.65
H 0.16 -1.77 -3.62
H -1.59 -0.21 1.94
C -0.41 0.32 -1.08
H -1.29 1.33 2.76
H 1.14 -1.82 1.24
C 0.51 -0.03 0.09
H -1.84 1.30 1.08
H -0.48 1.40 -1.15
C -1.20 0.80 1.81
H 1.56 0.15 -0.19
C 0.42 -1.50 0.47
H 1.01 1.94 2.91
N -0.31 -1.36 -2.84